Geometry and vibrations (calculated, isolated molecules, Å, at the energy minimum)

O/N=C/Nc1cocn1, C4H5N3O2:

14
C4H5N3O2
O 1.740 -2.602 1.253
N 0.900 -1.592 0.726
C 1.585 -0.520 0.599
N 1.033 0.629 0.110
C -0.275 0.768 -0.301
C -1.312 -0.104 -0.327
O -2.392 0.583 -0.840
C -1.925 1.814 -1.084
N -0.681 1.999 -0.790
H 1.144 -3.351 1.310
H 2.633 -0.470 0.873
H 1.610 1.444 0.019
H -1.446 -1.128 -0.053
H -2.613 2.530 -1.496

Vibrational wavenumbers, cm⁻¹: 67, 135, 163, 241, 295, 306, 320, 392, 461, 626, 672, 691, 736, 786, 860, 931, 951, 984, 1026, 1074, 1159, 1191, 1252, 1274, 1301, 1351, 1444, 1538, 1594, 1673, 1712, 3168, 3288, 3350, 3684, 3859
Zero-point energy: 63.7 kcal/mol
Entropy at 298.15 K (vibrations below 60 cm^-1 counted as 60): 372.8 J/(mol K)
Rotational constants (GHz): 5.064, 0.924, 0.781

CS(=O)(=O)/C=N/COC(F)(F)F, C4H6F3NO3S:

18
C4H6F3NO3S
C -1.865 1.957 1.572
S -0.673 2.398 0.355
O -1.347 2.916 -0.797
O 0.376 3.151 0.975
C 0.045 0.849 -0.139
N -0.354 -0.225 0.388
C 0.217 -1.472 -0.006
O 1.229 -1.291 -1.005
C 1.790 -2.422 -1.458
F 2.382 -3.118 -0.483
F 0.896 -3.239 -2.024
F 2.697 -2.104 -2.358
H -1.364 1.497 2.417
H -2.322 2.902 1.858
H -2.598 1.289 1.132
H 0.817 0.954 -0.900
H 0.654 -1.940 0.874
H -0.579 -2.101 -0.402

Vibrational wavenumbers, cm⁻¹: 10, 30, 80, 102, 116, 176, 195, 197, 234, 312, 340, 398, 434, 440, 442, 507, 554, 625, 627, 708, 736, 892, 909, 936, 975, 976, 1059, 1082, 1093, 1176, 1201, 1265, 1303, 1313, 1327, 1358, 1381, 1441, 1453, 1459, 1508, 1715, 3071, 3073, 3119, 3128, 3175, 3195
Zero-point energy: 74.1 kcal/mol
Entropy at 298.15 K (vibrations below 60 cm^-1 counted as 60): 465.7 J/(mol K)
Rotational constants (GHz): 2.122, 0.304, 0.296

CS(=O)(=O)/C=N\COC(F)(F)F, C4H6F3NO3S:

18
C4H6F3NO3S
C 0.653 1.817 -1.432
S 1.842 0.632 -0.887
O 1.612 -0.596 -1.592
O 3.132 1.252 -0.877
C 1.390 0.373 0.843
N 0.562 -0.462 1.296
C -0.187 -1.364 0.455
O -1.289 -1.873 1.202
C -2.409 -1.140 1.119
F -2.210 0.144 1.438
F -3.303 -1.648 1.941
F -2.924 -1.141 -0.118
H 0.766 2.727 -0.849
H 0.880 2.004 -2.479
H -0.346 1.399 -1.328
H 1.945 1.018 1.520
H 0.430 -2.223 0.216
H -0.545 -0.918 -0.470

Vibrational wavenumbers, cm⁻¹: 18, 28, 55, 86, 143, 192, 207, 248, 274, 289, 341, 403, 438, 451, 506, 522, 578, 620, 658, 693, 741, 777, 856, 883, 968, 972, 978, 1087, 1112, 1175, 1189, 1243, 1323, 1326, 1338, 1354, 1389, 1437, 1455, 1461, 1482, 1701, 3056, 3092, 3135, 3162, 3166, 3172
Zero-point energy: 74.0 kcal/mol
Entropy at 298.15 K (vibrations below 60 cm^-1 counted as 60): 461.8 J/(mol K)
Rotational constants (GHz): 2.030, 0.386, 0.377

NC(=O)[C@@H](C[SiH3])CC=O, C5H11NO2Si:

20
C5H11NO2Si
N -1.026 0.582 -2.193
C -0.932 0.575 -0.846
O -1.894 0.741 -0.111
C 0.459 0.347 -0.270
C 0.569 1.049 1.085
Si -0.772 0.680 2.367
C 0.723 -1.155 -0.141
C 1.095 -1.852 -1.417
O 1.196 -1.315 -2.497
H -0.253 0.247 -2.743
H -1.945 0.616 -2.596
H 1.195 0.755 -0.965
H 0.568 2.131 0.929
H 1.539 0.807 1.525
H -1.846 1.681 2.414
H -0.082 0.738 3.682
H -1.311 -0.688 2.247
H -0.133 -1.678 0.295
H 1.550 -1.331 0.555
H 1.299 -2.931 -1.320

Vibrational wavenumbers, cm⁻¹: 45, 86, 92, 158, 164, 210, 250, 271, 299, 329, 455, 479, 560, 611, 617, 634, 693, 707, 735, 797, 818, 871, 922, 942, 976, 1002, 1025, 1052, 1107, 1125, 1205, 1222, 1235, 1310, 1317, 1389, 1421, 1432, 1452, 1466, 1633, 1748, 1772, 2195, 2250, 2287, 2950, 3022, 3033, 3055, 3067, 3082, 3571, 3711
Zero-point energy: 98.4 kcal/mol
Entropy at 298.15 K (vibrations below 60 cm^-1 counted as 60): 423.6 J/(mol K)
Rotational constants (GHz): 2.217, 0.925, 0.737